## Proton affinities (computed, gas phase, 298.15 K, machine-learned potential, ±0.5 kcal/mol)

### O=C(O)C1=CCCS1(=O)=O

ion formed: atom | proton affinity (kcal/mol)
O=C(O)C1=CCCS1(=O)=[OH+]: O | 197.0
O=S1(=O)CCC=C1C(O)=[OH+]: O | 196.6

### Oc1ccno1

Oc1cc[nH+]o1: N | 205.0
[OH2+]c1ccno1: O | 154.5

### c1ncc2n[nH]cc2n1

c1nc2c[nH]nc2c[nH+]1: N | 219.3
c1ncc2n[nH]cc2[nH+]1: N | 216.3
c1ncc2[nH+][nH]cc2n1: N | 205.5

### COc1cc(C(F)(F)F)no1

COc1cc(C(F)(F)F)[nH+]o1: N | 201.1
C[OH+]c1cc(C(F)(F)F)no1: O | 160.7

### COC(O)(CO)COC(F)(F)F

C[OH+]C(O)(CO)COC(F)(F)F: O | 194.9
COC([OH2+])(CO)COC(F)(F)F: O | 190.7
COC(O)(C[OH2+])COC(F)(F)F: O | 190.1